Bonds broken and formed, computed (isolated molecules, 298.15 K, bond dissociation enthalpies in kcal/mol, ±0.6 kcal/mol)

COC(=O)c1cc2cccc(C(=O)OC)c2[nH]1 + F (hydrogen fluoride) → COC(=O)c1cccc2cc(F)[nH]c12 + COC=O (methyl formate)
Broken: C-C in COC(=O)c1cc2cccc(C(=O)OC)c2[nH]1 115.5, F-H in F (hydrogen fluoride) 136.3
Formed: C-F in COC(=O)c1cccc2cc(F)[nH]c12 129.9, C-H in COC=O (methyl formate) 99.4
ΔH = 251.8 - 229.3 = 22.5 kcal/mol

COC(=O)c1cc2cccc(C=O)c2[nH]1 + C (methane) → CC (ethane) + O=Cc1cccc2cc(C(=O)O)[nH]c12
Broken: C-O in COC(=O)c1cc2cccc(C=O)c2[nH]1 89.7, C-H in C (methane) 104.7
Formed: C-C in CC (ethane) 90.0, O-H in O=Cc1cccc2cc(C(=O)O)[nH]c12 111.4
ΔH = 194.4 - 201.4 = -7.0 kcal/mol